Relaxed molecules, calculated positions (Å). Atoms in the order of the SMILES, hydrogens last

{"atoms": ["C", "C", "C", "O", "C", "O", "C", "C", "C", "C", "O", "H", "H", "H", "H", "H", "H", "H", "H", "H", "H", "H", "H"],
 "positions": [[2.093, -0.792, -2.787], [1.822, -0.13, -1.663], [2.849, 0.712, -0.957], [3.373, 0.074, 0.197], [0.454, -0.166, -1.057], [0.581, -0.48, 0.33], [-0.567, -0.47, 1.05], [-1.801, -0.23, 0.6], [-2.96, -0.241, 1.52], [-3.196, 0.835, 2.488], [-2.679, -0.431, 2.904], [1.35, -1.412, -3.271], [3.066, -0.725, -3.252], [3.695, 0.895, -1.615], [2.409, 1.68, -0.691], [2.622, -0.216, 0.719], [-0.178, -0.908, -1.549], [-0.023, 0.816, -1.144], [-0.385, -0.694, 2.091], [-2.008, -0.026, -0.441], [-3.831, -0.79, 1.174], [-2.483, 1.65, 2.531], [-4.202, 1.049, 2.826]]}

Bonds of each atom but hydrogen, with their lengths:
C1: C2 1.332, H12 1.082, H13 1.080
C2: C1 1.332, C3 1.504, C5 1.497
C3: C2 1.504, O4 1.419, H14 1.087, H15 1.096
O4: C3 1.419, H16 0.959
C5: C2 1.497, O6 1.428, H17 1.092, H18 1.095
O6: C5 1.428, C7 1.355
C7: O6 1.355, C8 1.335, H19 1.080
C8: C7 1.335, C9 1.480, H20 1.081
C9: C8 1.480, C10 1.466, O11 1.425, H21 1.086
C10: C9 1.466, O11 1.429, H22 1.084, H23 1.083
O11: C9 1.425, C10 1.429

Double bonds: C1=C2, C7=C8

C7=C8 E: O6 and C9 on opposite sides

SMILES: C=C(CO)CO/C=C/[C@@H]1CO1

{"atoms": ["C", "C", "C", "C", "O", "C", "C", "C", "C", "C", "C", "C", "C", "C", "C", "C", "C", "H", "H", "H", "H", "H", "H", "H", "H", "H", "H", "H", "H"],
 "positions": [[1.054, -2.224, 3.409], [1.27, -2.244, 2.037], [1.022, -1.116, 1.257], [0.55, 0.037, 1.873], [0.277, 1.203, 1.199], [0.446, 1.216, -0.17], [1.586, 1.76, -0.696], [1.741, 1.842, -2.097], [0.759, 1.378, -2.932], [-0.428, 0.811, -2.404], [-1.461, 0.328, -3.245], [-2.603, -0.213, -2.712], [-2.765, -0.293, -1.312], [-1.786, 0.167, -0.469], [-0.598, 0.726, -0.998], [0.327, 0.07, 3.246], [0.581, -1.06, 4.008], [1.251, -3.104, 4.005], [1.637, -3.142, 1.56], [1.194, -1.138, 0.192], [2.352, 2.122, -0.027], [2.643, 2.276, -2.504], [0.875, 1.44, -4.006], [-1.331, 0.392, -4.317], [-3.383, -0.58, -3.363], [-3.67, -0.722, -0.904], [-1.908, 0.107, 0.603], [-0.038, 0.984, 3.693], [0.41, -1.029, 5.075]]}

Bonds of each atom but hydrogen, with their lengths:
C1: C2 1.389, C17 1.392, H18 1.081
C2: C1 1.389, C3 1.394, H19 1.081
C3: C2 1.394, C4 1.390, H20 1.079
C4: C3 1.390, O5 1.374, C16 1.391
O5: C4 1.374, C6 1.379
C6: O5 1.379, C7 1.368, C15 1.420
C7: C6 1.368, C8 1.412, H21 1.080
C8: C7 1.412, C9 1.370, H22 1.081
C9: C8 1.370, C10 1.417, H23 1.082
C10: C9 1.417, C11 1.417, C15 1.419
C11: C10 1.417, C12 1.371, H24 1.082
C12: C11 1.371, C13 1.412, H25 1.080
C13: C12 1.412, C14 1.371, H26 1.081
C14: C13 1.371, C15 1.416, H27 1.081
C15: C6 1.420, C10 1.419, C14 1.416
C16: C4 1.391, C17 1.386, H28 1.081
C17: C1 1.392, C16 1.386, H29 1.081

Aromatic bonds: C1:C2, C1:C17, C2:C3, C3:C4, C4:C16, C6:C7, C6:C15, C7:C8, C8:C9, C9:C10, C10:C11, C10:C15, C11:C12, C12:C13, C13:C14, C14:C15, C16:C17

SMILES: c1ccc(Oc2cccc3ccccc23)cc1